Conformers (calculated, isolated molecules, atoms numbered as in the SMILES, hydrogens last, ±0.4 kJ/mol)

COC(=O)[C@H]1CCCCC[C@@H]1Cn1cnc2ccccc21

| conformer | shape | energy above the lowest (kJ/mol) |
| --- | --- | --- |
| 1 | C1-O2-C3-O4 -2°; O2-C3-C5-C6 95°; C10-C11-C12-N13 -172°; C11-C12-N13-C14 -73° | 0.00 |
| 2 | C1-O2-C3-O4 2°; O2-C3-C5-C6 78°; C10-C11-C12-N13 65°; C11-C12-N13-C14 -108° | 1.12 |
| 3 | C1-O2-C3-O4 1°; O2-C3-C5-C6 116°; C10-C11-C12-N13 -60°; C11-C12-N13-C14 -84° | 5.86 |
| 4 | C1-O2-C3-O4 2°; O2-C3-C5-C6 83°; C10-C11-C12-N13 68°; C11-C12-N13-C14 74° | 8.28 |

COC(=O)[C@H]1CCCCN[C@]2(Cc3ncccc3OC)SCN[C@H]12

| conformer | shape | energy above the lowest (kJ/mol) |
| --- | --- | --- |
| 1 | C1-O2-C3-O4 2°; O2-C3-C5-C6 81°; N10-C11-C12-C13 -71°; C11-C12-C13-N14 72°; C17-C18-O19-C20 -6°; hydrogen bond N10-H···N14 2.10 Å; hydrogen bond N23-H···O4 2.22 Å | 0.00 |
| 2 | C1-O2-C3-O4 4°; O2-C3-C5-C6 -59°; N10-C11-C12-C13 -69°; C11-C12-C13-N14 70°; C17-C18-O19-C20 -5° | 3.87 |
| 3 | C1-O2-C3-O4 5°; O2-C3-C5-C6 -61°; N10-C11-C12-C13 64°; C11-C12-C13-N14 -93°; C17-C18-O19-C20 7° | 9.33 |
| 4 | C1-O2-C3-O4 -5°; O2-C3-C5-C6 127°; N10-C11-C12-C13 70°; C11-C12-C13-N14 80°; C17-C18-O19-C20 1° | 12.50 |

COC(=O)[C@H]1CCCCN[C@]2(Cc3ncccc3OC)SCN[C@@H]12

| conformer | shape | energy above the lowest (kJ/mol) |
| --- | --- | --- |
| 1 | C1-O2-C3-O4 -4°; O2-C3-C5-C6 177°; N10-C11-C12-C13 -73°; C11-C12-C13-N14 38°; C17-C18-O19-C20 -1°; hydrogen bond N10-H···N14 2.11 Å | 0.00 |
| 2 | C1-O2-C3-O4 -4°; O2-C3-C5-C6 178°; N10-C11-C12-C13 -69°; C11-C12-C13-N14 20°; C17-C18-O19-C20 1°; hydrogen bond N10-H···N14 2.12 Å | 0.10 |
| 3 | C1-O2-C3-O4 -3°; O2-C3-C5-C6 169°; N10-C11-C12-C13 -98°; C11-C12-C13-N14 -109°; C17-C18-O19-C20 -2° | 14.20 |
| 4 | C1-O2-C3-O4 1°; O2-C3-C5-C6 76°; N10-C11-C12-C13 -73°; C11-C12-C13-N14 65°; C17-C18-O19-C20 -3°; hydrogen bond N10-H···N14 2.14 Å; hydrogen bond N23-H···O4 2.24 Å | 14.36 |
| 5 | C1-O2-C3-O4 -2°; O2-C3-C5-C6 31°; N10-C11-C12-C13 58°; C11-C12-C13-N14 -33°; C17-C18-O19-C20 11°; hydrogen bond N10-H···N14 2.05 Å; hydrogen bond N23-H···O4 2.17 Å | 17.40 |

COC(=O)[C@H]1CCCCN[C@@]2(Cc3ncccc3OC)SCN[C@H]12

| conformer | shape | energy above the lowest (kJ/mol) |
| --- | --- | --- |
| 1 | C1-O2-C3-O4 -2°; O2-C3-C5-C6 118°; N10-C11-C12-C13 75°; C11-C12-C13-N14 -63°; C17-C18-O19-C20 4°; hydrogen bond N10-H···N14 2.16 Å | 0.00 |
| 2 | C1-O2-C3-O4 2°; O2-C3-C5-C6 -21°; N10-C11-C12-C13 76°; C11-C12-C13-N14 -67°; C17-C18-O19-C20 5°; hydrogen bond N10-H···N14 2.16 Å | 8.18 |
| 3 | C1-O2-C3-O4 0°; O2-C3-C5-C6 20°; N10-C11-C12-C13 74°; C11-C12-C13-N14 -60°; C17-C18-O19-C20 2°; hydrogen bond N10-H···N14 2.14 Å; hydrogen bond N23-H···O4 2.20 Å | 13.84 |
| 4 | C1-O2-C3-O4 -2°; O2-C3-C5-C6 173°; N10-C11-C12-C13 75°; C11-C12-C13-N14 -63°; C17-C18-O19-C20 3°; hydrogen bond N10-H···N14 2.14 Å | 14.47 |
| 5 | C1-O2-C3-O4 1°; O2-C3-C5-C6 72°; N10-C11-C12-C13 179°; C11-C12-C13-N14 89°; C17-C18-O19-C20 -14°; hydrogen bond N23-H···O4 2.21 Å | 21.23 |

COC(=O)[C@H]1CCCCN[C@@]2(Cc3ncccc3OC)SCN[C@@H]12

| conformer | shape | energy above the lowest (kJ/mol) |
| --- | --- | --- |
| 1 | C1-O2-C3-O4 -1°; O2-C3-C5-C6 170°; N10-C11-C12-C13 71°; C11-C12-C13-N14 -67°; C17-C18-O19-C20 6°; hydrogen bond N10-H···N14 2.09 Å | 0.00 |
| 2 | C1-O2-C3-O4 0°; O2-C3-C5-C6 -84°; N10-C11-C12-C13 168°; C11-C12-C13-N14 85°; C17-C18-O19-C20 -10° | 7.54 |
| 3 | C1-O2-C3-O4 0°; O2-C3-C5-C6 -85°; N10-C11-C12-C13 -179°; C11-C12-C13-N14 -90°; C17-C18-O19-C20 -7° | 8.11 |
| 4 | C1-O2-C3-O4 3°; O2-C3-C5-C6 -27°; N10-C11-C12-C13 -64°; C11-C12-C13-N14 -90°; C17-C18-O19-C20 4° | 9.13 |
| 5 | C1-O2-C3-O4 -6°; O2-C3-C5-C6 166°; N10-C11-C12-C13 172°; C11-C12-C13-N14 84°; C17-C18-O19-C20 -12° | 19.73 |

COC(=O)[C@H]1CCCCOC1

| conformer | shape | energy above the lowest (kJ/mol) |
| --- | --- | --- |
| 1 | C1-O2-C3-O4 1°; O2-C3-C5-C6 83° | 0.00 |
| 2 | C1-O2-C3-O4 -2°; O2-C3-C5-C6 169° | 2.62 |
| 3 | C1-O2-C3-O4 0°; O2-C3-C5-C6 -77° | 2.87 |
| 4 | C1-O2-C3-O4 -1°; O2-C3-C5-C6 139° | 3.38 |
| 5 | C1-O2-C3-O4 0°; O2-C3-C5-C6 -53° | 6.04 |